# Binding of pairs of molecules (computed, gas phase, best geometry found, against the relaxed molecules far apart, ±0.4 kJ/mol)

| pair | energy gained on contact (kJ/mol) |
| --- | --- |
| CCC(C)CC with COC | 9 |
| CCP with C1CCOC1 | 15 |
| [SiH3]c1ccn[nH]1 with FC(F)F | 23 |
| C/C(N)=C/Cl with O | 24 |
| CSC1CCC1 with ClC(Cl)Cl | 24 |
| CC(N)=O with C#N | 32 |

23
CCP and C1CCOC1, energy gained on contact 15 kJ/mol
C -2.066 -0.684 2.483
C -1.759 -1.270 1.109
P -2.038 -0.011 -0.218
H -1.458 0.201 2.675
H -1.863 -1.408 3.270
H -3.112 -0.390 2.562
H -2.358 -2.161 0.928
H -0.710 -1.555 1.035
H -3.454 -0.045 -0.211
H -1.934 -0.866 -1.337
C 2.187 1.420 -0.542
C 1.395 1.211 -1.829
C 1.264 -0.302 -1.848
O 1.119 -0.693 -0.482
C 1.578 0.362 0.371
H 2.095 2.423 -0.132
H 3.244 1.212 -0.714
H 0.409 1.668 -1.744
H 1.893 1.601 -2.714
H 0.394 -0.658 -2.396
H 2.160 -0.768 -2.268
H 0.721 0.763 0.918
H 2.292 -0.049 1.083

17
[SiH3]c1ccn[nH]1 and FC(F)F, energy gained on contact 23 kJ/mol
Si -0.620 1.770 -2.336
C -0.970 0.754 -0.823
C -2.166 0.409 -0.210
C -1.807 -0.352 0.914
N -0.486 -0.485 1.008
N -0.008 0.191 -0.047
H -1.719 1.581 -3.297
H 0.658 1.314 -2.916
H -0.508 3.200 -1.996
H -3.156 0.672 -0.539
H -2.441 -0.812 1.651
H 0.987 0.209 -0.188
F 3.240 -1.479 2.779
C 2.382 -1.690 1.786
F 2.674 -0.817 0.805
F 2.585 -2.914 1.308
H 1.354 -1.552 2.100